## Calculated enthalpies of homolysis of CC(=O)C(O)C(=O)OCS(C)(=O)=O (isolated molecules, 298.15 K, ±0.02 eV)

bond	radicals formed	enthalpy of homolysis (eV)
O-H	CC(=O)C([O])C(=O)OCS(C)(=O)=O + hydrogen atom, [H]	4.698
C-H	[CH2]S(=O)(=O)COC(=O)C(O)C(C)=O + hydrogen atom, [H]	4.550
C-H	CC(=O)C(O)C(=O)O[CH]S(C)(=O)=O + hydrogen atom, [H]	4.386
C-O	CC(=O)C(O)[C]=O + CS(=O)(=O)C[O]	4.358
C-H	[CH2]C(=O)C(O)C(=O)OCS(C)(=O)=O + hydrogen atom, [H]	4.185
C-O	CC(=O)C(O)C([O])=O + [CH2]S(C)(=O)=O	3.916
C-O	CC(=O)[CH]C(=O)OCS(C)(=O)=O + hydroxyl radical, [OH]	3.894
C-C	methyl radical, [CH3] + CS(=O)(=O)COC(=O)C(O)[C]=O	3.853
C-H	CC(=O)[C](O)C(=O)OCS(C)(=O)=O + hydrogen atom, [H]	3.497
C-C	CC(=O)[CH]O + CS(=O)(=O)CO[C]=O	3.247
C-S	CC(=O)C(O)C(=O)OC[S](=O)=O + methyl radical, [CH3]	3.171
C-S	[CH2]OC(=O)C(O)C(C)=O + C[S](=O)=O	2.997
C-C	acetyl radical, C[C]=O + CS(=O)(=O)COC(=O)[CH]O	2.990